## Computed conformers of CC(=O)C[C@@H]1C[C@@H]1/C=C/[SiH3] (gas phase, atoms numbered as in the SMILES, hydrogens last, ±0.4 kJ/mol)

conformer: shape, energy above the lowest (kJ/mol)
1: C1-C2-C4-C5 -175°; C2-C4-C5-C6 148°; C6-C7-C8-C9 6°, 0.00
2: C1-C2-C4-C5 -180°; C2-C4-C5-C6 149°; C6-C7-C8-C9 9°, 0.12
3: C1-C2-C4-C5 -161°; C2-C4-C5-C6 152°; C6-C7-C8-C9 154°, 0.34
4: C1-C2-C4-C5 -78°; C2-C4-C5-C6 164°; C6-C7-C8-C9 147°, 2.17
5: C1-C2-C4-C5 174°; C2-C4-C5-C6 -85°; C6-C7-C8-C9 11°, 3.92